## Conformers of O=C(O)[C@@H]1C[C@@H]2CCCN[C@@H]21 (computed, isolated molecules, atoms numbered as in the SMILES, hydrogens last, from a machine-learned potential, ±0.4 kJ/mol)

conformer,shape,energy above the lowest (kJ/mol)
1,O1-C2-O3-H12 0°; O1-C2-C4-C5 149°; C5 on C6 axial; C4 on C11 axial,0.0
2,O1-C2-O3-H12 0°; O1-C2-C4-C5 -23°,0.1
3,O1-C2-O3-H12 -172°; O1-C2-C4-C5 -113°; hydrogen bond O3-H···N10 1.81 Å,0.3
4,O1-C2-O3-H12 2°; O1-C2-C4-C5 26°; hydrogen bond N10-H···O1 2.24 Å,4.2
5,O1-C2-O3-H12 -2°; O1-C2-C4-C5 -154°,11.7